A distorted molecule: computed forces (eV/Å, ±0.009) and positions (Å); atoms in the order of the SMILES, hydrogens last

## C=CC/C=N\OC(=O)CCC(=O)O

Energy above the relaxed shape: 0.37 eV

24
forces, positions
C -0.53 -2.12 0.52 4.31 1.06 1.20
C 0.75 1.98 -0.33 3.04 0.62 1.19
C 0.86 -0.90 1.65 2.60 -0.75 1.46
C -1.76 -1.16 -2.15 2.00 -1.36 0.29
N 1.12 -0.20 0.05 0.77 -1.24 -0.11
O 0.08 0.15 0.22 0.06 -0.39 0.77
C -0.13 -0.31 -0.55 -1.23 -0.16 0.39
O -0.12 0.26 0.30 -1.92 0.48 1.13
C -0.82 -1.31 2.57 -1.72 -0.75 -0.92
C -0.21 -0.82 -0.87 -3.15 -0.35 -1.17
C -0.03 3.03 -1.21 -3.22 1.09 -1.46
O -1.53 -1.57 0.85 -2.31 1.82 -1.85
O 0.93 0.33 -0.18 -4.51 1.57 -1.37
H 0.20 0.84 -0.15 4.57 2.06 0.96
H -0.49 0.65 -0.29 5.12 0.35 1.48
H 0.25 -0.25 0.01 2.24 1.33 0.95
H -0.18 0.29 -0.03 3.45 -1.37 1.76
H 0.05 0.06 -0.23 1.88 -0.76 2.29
H -0.35 0.74 0.74 2.56 -2.04 -0.40
H -0.02 0.01 0.01 -1.65 -1.83 -0.82
H 1.38 0.79 -1.92 -1.07 -0.50 -1.67
H 0.20 0.55 0.67 -3.52 -0.90 -2.07
H 0.14 0.00 0.07 -3.83 -0.59 -0.35
H 0.21 -1.03 0.26 -4.50 2.52 -1.63